Enthalpies of homolysis (calculated, isolated molecules, 298.15 K, ±2 kJ/mol)

OCCCOC(=S)CF:

| bond | radicals formed | enthalpy of homolysis (kJ/mol) |
| --- | --- | --- |
| C-O | [OH] (hydroxyl radical) + [CH2]CCOC(=S)CF | 399 |
| C-C | [CH2]O + [CH2]COC(=S)CF | 372 |
| C-C | [CH2]CO + [CH2]OC(=S)CF | 383 |
| C-O | [CH2]CCO + [O]C(=S)CF | 276 |
| C-O | [O]CCCO + FC[C]=S | 392 |
| C-C | OCCCO[C]=S + [CH2]F | 370 |
| C-F | [CH2]C(=S)OCCCO + [F] (fluorine atom) | 418 |
| O-H | [O]CCCOC(=S)CF + [H] (hydrogen atom) | 441 |
| C-H | O[CH]CCOC(=S)CF + [H] (hydrogen atom) | 393 |
| C-H | OC[CH]COC(=S)CF + [H] (hydrogen atom) | 421 |
| C-H | OCC[CH]OC(=S)CF + [H] (hydrogen atom) | 411 |
| C-H | OCCCOC(=S)[CH]F + [H] (hydrogen atom) | 361 |

OCCOC(=S)CBr:

| bond | radicals formed | enthalpy of homolysis (kJ/mol) |
| --- | --- | --- |
| C-O | [OH] (hydroxyl radical) + [CH2]COC(=S)CBr | 400 |
| C-C | [CH2]O + [CH2]OC(=S)CBr | 367 |
| C-O | [CH2]CO + [O]C(=S)CBr | 272 |
| C-O | [O]CCO + S=[C]CBr | 403 |
| C-C | OCCO[C]=S + [CH2]Br | 364 |
| C-Br | [CH2]C(=S)OCCO + [Br] (bromine atom) | 241 |
| O-H | [O]CCOC(=S)CBr + [H] (hydrogen atom) | 449 |
| C-H | O[CH]COC(=S)CBr + [H] (hydrogen atom) | 399 |
| C-H | OC[CH]OC(=S)CBr + [H] (hydrogen atom) | 415 |
| C-H | OCCOC(=S)[CH]Br + [H] (hydrogen atom) | 363 |

S=C(CC1CC1)OCC1CCC1:

| bond | radicals formed | enthalpy of homolysis (kJ/mol) |
| --- | --- | --- |
| C-C | S=[C]OCC1CCC1 + [CH2]C1CC1 | 362 |
| C-C | [CH2]C(=S)OCC1CCC1 + [CH]1CC1 | 370 |
| C-O | S=[C]CC1CC1 + [O]CC1CCC1 | 401 |
| C-O | [O]C(=S)CC1CC1 + [CH2]C1CCC1 | 270 |
| C-C | [CH2]OC(=S)CC1CC1 + [CH]1CCC1 | 381 |
| C-H | S=C([CH]C1CC1)OCC1CCC1 + [H] (hydrogen atom) | 354 |
| C-H | S=C(C[C]1CC1)OCC1CCC1 + [H] (hydrogen atom) | 448 |
| C-H | S=C(CC1[CH]C1)OCC1CCC1 + [H] (hydrogen atom) | 455 |
| C-H | S=C(CC1CC1)O[CH]C1CCC1 + [H] (hydrogen atom) | 403 |
| C-H | S=C(CC1CC1)OC[C]1CCC1 + [H] (hydrogen atom) | 415 |
| C-H | S=C(CC1CC1)OCC1[CH]CC1 + [H] (hydrogen atom) | 421 |
| C-H | S=C(CC1CC1)OCC1C[CH]C1 + [H] (hydrogen atom) | 418 |